## Geometry (computed, isolated molecules, Å, at the energy minimum)

15
C3H7BO3S
H -2.1468 0.3357 1.8308
O 2.0567 -1.1314 0.1956
C 0.3262 0.6224 -0.6282
C -0.4280 0.5286 0.6482
C -1.7507 0.4051 0.8240
B 1.4037 -0.5251 -0.8321
H 1.7808 -0.7709 1.0437
O 1.7014 -0.8894 -2.1079
H -0.0968 0.5172 2.5386
H -3.2576 -0.8034 -0.5193
H 0.8725 1.5721 -0.6324
O 0.4221 0.5595 1.7302
H 2.3925 -1.5549 -2.1307
H -0.3640 0.6441 -1.4668
S -2.9119 0.4905 -0.4937

Structure: OB(O)C/C(O)=C\S